**Enthalpies of homolysis, computed (gas phase, 298.15 K, ±0.5 kcal/mol)**

OCc1ccccc1Br:

bond	radicals formed	enthalpy of homolysis (kcal/mol)
C-O	[OH] (hydroxyl radical) + [CH2]c1ccccc1Br	81.5
C-Br	OCc1[c]cccc1 + [Br] (bromine atom)	82.4
C-H	O[CH]c1ccccc1Br + [H] (hydrogen atom)	83.0
C-C	[CH2]O + Brc1[c]cccc1	100.7
O-H	[O]Cc1ccccc1Br + [H] (hydrogen atom)	104.6
C-H	OCc1[c]cccc1Br + [H] (hydrogen atom)	112.5
C-H	OCc1c[c]ccc1Br + [H] (hydrogen atom)	113.0
C-H	OCc1cc[c]cc1Br + [H] (hydrogen atom)	113.0
C-H	OCc1ccc[c]c1Br + [H] (hydrogen atom)	113.9

OCc1ccccc1C1CC1:

bond	radicals formed	enthalpy of homolysis (kcal/mol)
C-O	[OH] (hydroxyl radical) + [CH2]c1ccccc1C1CC1	81.4
C-H	O[CH]c1ccccc1C1CC1 + [H] (hydrogen atom)	83.3
C-H	OCc1ccccc1[C]1CC1 + [H] (hydrogen atom)	97.6
C-C	[CH2]O + [c]1ccccc1C1CC1	98.0
O-H	[O]Cc1ccccc1C1CC1 + [H] (hydrogen atom)	104.9
C-H	OCc1ccccc1C1[CH]C1 + [H] (hydrogen atom)	108.2
C-H	OCc1ccc[c]c1C1CC1 + [H] (hydrogen atom)	111.8
C-C	OCc1[c]cccc1 + [CH]1CC1	112.0
C-H	OCc1[c]cccc1C1CC1 + [H] (hydrogen atom)	112.3
C-H	OCc1cc[c]cc1C1CC1 + [H] (hydrogen atom)	112.6
C-H	OCc1c[c]ccc1C1CC1 + [H] (hydrogen atom)	112.9

OCc1ccccc1CO:

bond	radicals formed	enthalpy of homolysis (kcal/mol)
C-O	[OH] (hydroxyl radical) + [CH2]c1ccccc1CO	83.4
C-H	O[CH]c1ccccc1CO + [H] (hydrogen atom)	84.6
C-C	[CH2]O + OCc1[c]cccc1	101.1
O-H	[O]Cc1ccccc1CO + [H] (hydrogen atom)	107.2
C-H	OCc1[c]cccc1CO + [H] (hydrogen atom)	112.4
C-H	OCc1c[c]ccc1CO + [H] (hydrogen atom)	112.9

OCc1ccccc1Cc1ccccc1:

bond	radicals formed	enthalpy of homolysis (kcal/mol)
C-O	[OH] (hydroxyl radical) + [CH2]c1ccccc1Cc1ccccc1	82.3
C-H	O[CH]c1ccccc1Cc1ccccc1 + [H] (hydrogen atom)	83.9
C-H	OCc1ccccc1[CH]c1ccccc1 + [H] (hydrogen atom)	84.2
C-C	[CH2]c1ccccc1CO + [c]1ccccc1 (phenyl radical)	91.7
C-C	OCc1[c]cccc1 + [CH2]c1ccccc1 (benzyl radical)	91.7
C-C	[CH2]O + [c]1ccccc1Cc1ccccc1	100.2
O-H	[O]Cc1ccccc1Cc1ccccc1 + [H] (hydrogen atom)	105.7
C-H	OCc1ccc[c]c1Cc1ccccc1 + [H] (hydrogen atom)	112.4
C-H	OCc1ccccc1Cc1c[c]ccc1 + [H] (hydrogen atom)	112.6
C-H	OCc1cc[c]cc1Cc1ccccc1 + [H] (hydrogen atom)	112.7
C-H	OCc1ccccc1Cc1[c]cccc1 + [H] (hydrogen atom)	112.7
C-H	OCc1[c]cccc1Cc1ccccc1 + [H] (hydrogen atom)	112.8
C-H	OCc1c[c]ccc1Cc1ccccc1 + [H] (hydrogen atom)	112.8
C-H	OCc1ccccc1Cc1cc[c]cc1 + [H] (hydrogen atom)	113.1

OCc1ccccc1Cl:

bond	radicals formed	enthalpy of homolysis (kcal/mol)
C-O	[OH] (hydroxyl radical) + [CH2]c1ccccc1Cl	81.4
C-H	O[CH]c1ccccc1Cl + [H] (hydrogen atom)	82.9
C-Cl	OCc1[c]cccc1 + [Cl] (chlorine atom)	97.1
C-C	[CH2]O + Clc1[c]cccc1	101.0
O-H	[O]Cc1ccccc1Cl + [H] (hydrogen atom)	104.6
C-H	OCc1cc[c]cc1Cl + [H] (hydrogen atom)	112.9
C-H	OCc1c[c]ccc1Cl + [H] (hydrogen atom)	113.1
C-H	OCc1[c]cccc1Cl + [H] (hydrogen atom)	113.3
C-H	OCc1ccc[c]c1Cl + [H] (hydrogen atom)	114.1

OCc1ccccc1F:

bond	radicals formed	enthalpy of homolysis (kcal/mol)
C-O	[OH] (hydroxyl radical) + [CH2]c1ccccc1F	81.0
C-H	O[CH]c1ccccc1F + [H] (hydrogen atom)	82.9
C-C	[CH2]O + Fc1[c]cccc1	101.2
O-H	[O]Cc1ccccc1F + [H] (hydrogen atom)	104.6
C-H	OCc1cc[c]cc1F + [H] (hydrogen atom)	112.9
C-H	OCc1c[c]ccc1F + [H] (hydrogen atom)	113.4
C-H	OCc1[c]cccc1F + [H] (hydrogen atom)	113.5
C-H	OCc1ccc[c]c1F + [H] (hydrogen atom)	114.9
C-F	OCc1[c]cccc1 + [F] (fluorine atom)	126.3

OCc1ccccc1S:

bond	radicals formed	enthalpy of homolysis (kcal/mol)
S-H	OCc1ccccc1[S] + [H] (hydrogen atom)	80.7
C-O	[OH] (hydroxyl radical) + [CH2]c1ccccc1S	82.4
C-H	O[CH]c1ccccc1S + [H] (hydrogen atom)	84.6
C-S	OCc1[c]cccc1 + [SH] (sulfanyl radical)	89.3
C-C	[CH2]O + Sc1[c]cccc1	100.8
O-H	[O]Cc1ccccc1S + [H] (hydrogen atom)	106.3
C-H	OCc1[c]cccc1S + [H] (hydrogen atom)	112.4
C-H	OCc1cc[c]cc1S + [H] (hydrogen atom)	112.8
C-H	OCc1c[c]ccc1S + [H] (hydrogen atom)	113.3
C-H	OCc1ccc[c]c1S + [H] (hydrogen atom)	113.3

Oc1ccccc1-c1ccccc1:

bond	radicals formed	enthalpy of homolysis (kcal/mol)
O-H	[O]c1ccccc1-c1ccccc1 + [H] (hydrogen atom)	87.4
C-H	Oc1ccccc1-c1[c]cccc1 + [H] (hydrogen atom)	111.6
C-O	[OH] (hydroxyl radical) + [c]1ccccc1-c1ccccc1	111.7
C-H	Oc1ccccc1-c1c[c]ccc1 + [H] (hydrogen atom)	112.7
C-H	Oc1ccc[c]c1-c1ccccc1 + [H] (hydrogen atom)	112.8
C-H	Oc1c[c]ccc1-c1ccccc1 + [H] (hydrogen atom)	112.8
C-H	Oc1ccccc1-c1cc[c]cc1 + [H] (hydrogen atom)	113.0
C-H	Oc1cc[c]cc1-c1ccccc1 + [H] (hydrogen atom)	113.6
C-H	Oc1[c]cccc1-c1ccccc1 + [H] (hydrogen atom)	114.7
C-C	Oc1[c]cccc1 + [c]1ccccc1 (phenyl radical)	118.8